Calculated bonds broken and formed (isolated molecules, 298.15 K, bond dissociation enthalpies in kcal/mol, ±0.4 kcal/mol)

OCC1=CCC1 + hydrogen chloride (Cl) -> ClC1=CCC1 + methanol (CO); broken C-C in OCC1=CCC1 99.8, Cl-H in hydrogen chloride (Cl) 103.0; formed C-Cl in ClC1=CCC1 98.8, C-H in methanol (CO) 96.0; ΔH 202.8 - 194.8 = 8.0 kcal/mol